**Conformers (computed, isolated molecules, atoms numbered as in the SMILES, hydrogens last, from a machine-learned potential, ±0.4 kJ/mol)**

COC[C@H]1COC(=O)[C@@H]1CC(C)=O

conformer: shape, relative energy (kJ/mol)
1: C1-O2-C3-C4 167°; O2-C3-C4-C5 169°; C7-C9-C10-C11 156°; C9-C10-C11-C12 155°, 0.0
2: C1-O2-C3-C4 179°; O2-C3-C4-C5 56°; C7-C9-C10-C11 159°; C9-C10-C11-C12 177°, 2.5
3: C1-O2-C3-C4 -165°; O2-C3-C4-C5 -59°; C7-C9-C10-C11 159°; C9-C10-C11-C12 -177°, 4.0
4: C1-O2-C3-C4 -180°; O2-C3-C4-C5 -180°; C7-C9-C10-C11 -56°; C9-C10-C11-C12 175°, 5.5
5: C1-O2-C3-C4 -176°; O2-C3-C4-C5 -70°; C7-C9-C10-C11 166°; C9-C10-C11-C12 -83°, 6.9

COC[C@H]1COC(=O)[C@H]1CCl

1: C1-O2-C3-C4 179°; O2-C3-C4-C5 -58°; C7-C9-C10-Cl11 -175°, 0.0
2: C1-O2-C3-C4 180°; O2-C3-C4-C5 64°; C7-C9-C10-Cl11 -177°, 1.2
3: C1-O2-C3-C4 84°; O2-C3-C4-C5 63°; C7-C9-C10-Cl11 -177°, 7.2
4: C1-O2-C3-C4 -179°; O2-C3-C4-C5 62°; C7-C9-C10-Cl11 56°, 9.5
5: C1-O2-C3-C4 -75°; O2-C3-C4-C5 -178°; C7-C9-C10-Cl11 -170°, 9.8

COC[C@H]1COC(=O)[C@@H]1CCl

1: C1-O2-C3-C4 -176°; O2-C3-C4-C5 -63°; C7-C9-C10-Cl11 174°, 0.0
2: C1-O2-C3-C4 178°; O2-C3-C4-C5 56°; C7-C9-C10-Cl11 173°, 0.5
3: C1-O2-C3-C4 -179°; O2-C3-C4-C5 -178°; C7-C9-C10-Cl11 -64°, 2.5
4: C1-O2-C3-C4 -178°; O2-C3-C4-C5 64°; C7-C9-C10-Cl11 177°, 3.8
5: C1-O2-C3-C4 -179°; O2-C3-C4-C5 -58°; C7-C9-C10-Cl11 178°, 4.9

COC[C@H]1COC(=O)[C@H]1CF

1: C1-O2-C3-C4 180°; O2-C3-C4-C5 -57°; C7-C9-C10-F11 -177°, 0.0
2: C1-O2-C3-C4 179°; O2-C3-C4-C5 64°; C7-C9-C10-F11 -180°, 0.8
3: C1-O2-C3-C4 -178°; O2-C3-C4-C5 -179°; C7-C9-C10-F11 61°, 1.5
4: C1-O2-C3-C4 180°; O2-C3-C4-C5 59°; C7-C9-C10-F11 -174°, 5.5
5: C1-O2-C3-C4 -169°; O2-C3-C4-C5 -50°; C7-C9-C10-F11 -172°, 6.5

COC[C@H]1COC(=O)[C@H]1CN

1: C1-O2-C3-C4 -179°; O2-C3-C4-C5 65°; C7-C9-C10-N11 -72°; C9-C10-N11-H23 -178°, 0.0
2: C1-O2-C3-C4 -179°; O2-C3-C4-C5 66°; C7-C9-C10-N11 49°; C9-C10-N11-H23 -72°, 0.0
3: C1-O2-C3-C4 179°; O2-C3-C4-C5 172°; C7-C9-C10-N11 -173°; C9-C10-N11-H23 -78°; hydrogen bond N11-H···O2 2.26 Å, 1.4
4: C1-O2-C3-C4 178°; O2-C3-C4-C5 173°; C7-C9-C10-N11 -70°; C9-C10-N11-H23 -176°, 4.1
5: C1-O2-C3-C4 -178°; O2-C3-C4-C5 66°; C7-C9-C10-N11 -173°; C9-C10-N11-H23 -71°, 4.7

COC[C@H]1COC(=O)[C@@H]1CN

1: C1-O2-C3-C4 180°; O2-C3-C4-C5 62°; C7-C9-C10-N11 72°; C9-C10-N11-H23 179°, 0.0
2: C1-O2-C3-C4 -71°; O2-C3-C4-C5 -176°; C7-C9-C10-N11 -59°; C9-C10-N11-H23 75°, 1.7
3: C1-O2-C3-C4 -179°; O2-C3-C4-C5 -64°; C7-C9-C10-N11 177°; C9-C10-N11-H23 177°, 2.3
4: C1-O2-C3-C4 179°; O2-C3-C4-C5 60°; C7-C9-C10-N11 66°; C9-C10-N11-H23 -53°, 2.6
5: C1-O2-C3-C4 177°; O2-C3-C4-C5 56°; C7-C9-C10-N11 175°; C9-C10-N11-H23 172°, 3.3